# Computed isomers (isolated molecules, 298.15 K)

## C15H18N2O4S (±1.3 kJ/mol)

isomer	enthalpy above the lowest of these (kJ/mol)
O/N=C/[C@]1(O)C[C@H](C#C[C@H]2CCSCc3ocnc3C2)CO1	0.0
O/N=C/[C@]1(O)C[C@H](C#C[C@@H]2CCSCc3ocnc3C2)CO1	0.0
O/N=C/[C@]1(O)C[C@@H](C#C[C@H]2CCSCc3ocnc3C2)CO1	1.9
O/N=C/[C@]1(O)C[C@@H](C#C[C@@H]2CCSCc3ocnc3C2)CO1	6.7

## C6H11NO3 (±0.8 kJ/mol)

isomer	enthalpy above the lowest of these (kJ/mol)
CN(C)[C@H]1C[C@@H](O)OC1=O	0.0
CN(C)[C@H]1C[C@H](O)OC1=O	4.9

## C3H8N2S (±0.7 kJ/mol)

isomer	enthalpy above the lowest of these (kJ/mol)
NC/C=N/CS	0.0
NC/C=N\CS	18.1

## C9H7N3O4 (±1.1 kJ/mol)

isomer	enthalpy above the lowest of these (kJ/mol)
O=[N+]([O-])/N=C/C=C/c1ccc([N+](=O)[O-])cc1	0.0
O=[N+]([O-])/N=C\C=C\c1ccc([N+](=O)[O-])cc1	5.1
O=[N+]([O-])/N=C/C=C\c1ccc([N+](=O)[O-])cc1	12.3
O=[N+]([O-])/N=C\C=C/c1ccc([N+](=O)[O-])cc1	18.2